# Enthalpies of isomers, computed (isolated molecules, 298.15 K, ±0.01 eV)

## C6H8ClNO3

| isomer | enthalpy above the lowest of these (eV) |
| --- | --- |
| C=CO[C@H](/C=C/CCl)[N+](=O)[O-] | 0.000 |
| C=CO[C@H](/C=C\CCl)[N+](=O)[O-] | 0.035 |

## C11H17N3O3S

| isomer | enthalpy above the lowest of these (eV) |
| --- | --- |
| C[C@H]1CCC[C@@H]1S(=O)(=O)CCOc1cncnn1 | 0.000 |
| C[C@H]1CCC[C@H]1S(=O)(=O)CCOc1cncnn1 | 0.115 |

## C7H8ClN

| isomer | enthalpy above the lowest of these (eV) |
| --- | --- |
| N#CC[C@H]1C[C@@H]1/C=C\Cl | 0.000 |
| N#CC[C@H]1C[C@H]1/C=C\Cl | 0.045 |
| N#CC[C@H]1C[C@@H]1/C=C/Cl | 0.059 |
| N#CC[C@H]1C[C@H]1/C=C/Cl | 0.072 |

## C10H10ClNO2

| isomer | enthalpy above the lowest of these (eV) |
| --- | --- |
| O=C(CCc1ccccc1)O/N=C\Cl | 0.000 |
| O=C(CCc1ccccc1)O/N=C/Cl | 0.085 |